# Conformers (calculated, gas phase, atoms numbered as in the SMILES, hydrogens last, ±0.4 kJ/mol)

## Sc1ccc(Cl)[nH]1

conformer  shape             ΔE (kJ/mol)
1          H8-S1-C2-C3 -96°  0.00
2          H8-S1-C2-C3 -2°   14.57

## Brc1cc(-c2ccco2)n[nH]1

conformer  shape              ΔE (kJ/mol)
1          C3-C4-C5-C6 -180°  0.00
2          C3-C4-C5-C6 0°     6.13